Conformers, calculated (gas phase, atoms numbered as in the SMILES, hydrogens last, from a machine-learned potential, ±0.4 kJ/mol)

**C#C[C@]1(Br)O[C@H]2CC[C@H](N)C[C@H]2[C@H]1P(C)C**

| conformer | shape | energy above the lowest (kJ/mol) |
| --- | --- | --- |
| 1 | C8-C9-N10-H24 -56°; C12-C13-P14-C15 -170°; O5 on C6 axial; N10 on C9 axial; C13 on C12 equatorial | 0.00 |
| 2 | C8-C9-N10-H24 169°; C12-C13-P14-C15 -172° | 2.27 |
| 3 | C8-C9-N10-H24 -63°; C12-C13-P14-C15 -72° | 8.11 |
| 4 | C8-C9-N10-H24 60°; C12-C13-P14-C15 -71° | 11.07 |

**C#C[C@]1(Br)O[C@H]2CC[C@H](N)C[C@H]2[C@@H]1P(C)C**

| conformer | shape | energy above the lowest (kJ/mol) |
| --- | --- | --- |
| 1 | C8-C9-N10-H24 177°; C12-C13-P14-C15 166°; O5 on C6 axial; N10 on C9 axial; C13 on C12 equatorial | 0.00 |
| 2 | C8-C9-N10-H24 60°; C12-C13-P14-C15 -40°; O5 on C6 axial; N10 on C9 axial; C13 on C12 equatorial | 5.27 |
| 3 | C8-C9-N10-H24 61°; C12-C13-P14-C15 69°; O5 on C6 axial; N10 on C9 axial; C13 on C12 equatorial | 6.04 |
| 4 | C8-C9-N10-H24 61°; C12-C13-P14-C15 -40°; O5 on C6 axial; N10 on C9 axial; C13 on C12 equatorial | 11.72 |
| 5 | C8-C9-N10-H24 -57°; C12-C13-P14-C15 73° | 12.63 |